Conformers of OCSSCCl, computed (isolated molecules, atoms numbered as in the SMILES, hydrogens last, from a machine-learned potential, ±0.004 eV)

conformer: shape | relative energy (eV)
1: H7-O1-C2-S3 66°; O1-C2-S3-S4 -90°; C2-S3-S4-C5 90°; S3-S4-C5-Cl6 -83° | 0.000
2: H7-O1-C2-S3 -66°; O1-C2-S3-S4 57°; C2-S3-S4-C5 90°; S3-S4-C5-Cl6 -75° | 0.055
3: H7-O1-C2-S3 72°; O1-C2-S3-S4 -56°; C2-S3-S4-C5 95°; S3-S4-C5-Cl6 75° | 0.112
4: H7-O1-C2-S3 73°; O1-C2-S3-S4 -54°; C2-S3-S4-C5 94°; S3-S4-C5-Cl6 -174° | 0.122
5: H7-O1-C2-S3 171°; O1-C2-S3-S4 -71°; C2-S3-S4-C5 86°; S3-S4-C5-Cl6 72° | 0.169

11
OCSSCCl conformer 1, 0.000 eV
O 0.277 0.217 -2.005
C -0.200 -0.992 -1.508
S -1.436 -0.845 -0.171
S -0.298 -0.841 1.512
C 0.061 0.895 1.773
Cl 1.433 1.529 0.808
H 0.776 0.657 -1.307
H 0.589 -1.642 -1.128
H -0.730 -1.488 -2.319
H 0.337 1.012 2.817
H -0.807 1.498 1.529

11
OCSSCCl conformer 2, 0.055 eV
O 1.140 -0.562 2.040
C 0.013 0.190 1.720
S 0.329 1.508 0.486
S 1.071 0.422 -1.062
C -0.389 -0.008 -2.010
Cl -1.394 -1.294 -1.286
H 1.393 -1.055 1.253
H -0.294 0.731 2.613
H -0.807 -0.424 1.353
H -0.040 -0.372 -2.973
H -1.022 0.864 -2.134

11
OCSSCCl conformer 3, 0.112 eV
O 1.639 0.744 -0.060
C 1.672 -0.525 -0.640
S 0.028 -1.181 -1.103
S -0.908 -1.059 0.699
C -1.747 0.529 0.572
Cl -3.185 0.496 -0.474
H 1.278 0.639 0.825
H 2.153 -1.255 0.010
H 2.215 -0.453 -1.580
H -1.071 1.279 0.176
H -2.073 0.787 1.576

11
OCSSCCl conformer 4, 0.122 eV
O -1.469 -0.332 -0.878
C -1.197 1.032 -0.987
S 0.531 1.483 -0.581
S 0.690 0.632 1.258
C 1.413 -0.968 0.788
Cl 1.496 -1.967 2.250
H -1.498 -0.540 0.061
H -1.852 1.627 -0.351
H -1.325 1.322 -2.027
H 2.421 -0.825 0.414
H 0.789 -1.464 0.054